**Isomers (computed, gas phase, 298.15 K)**

**C4H8F3NSi (±0.8 kJ/mol)**

isomer: relative enthalpy (kJ/mol)
- C/N=C(\C[SiH3])C(F)(F)F: 0
- C/N=C(/C[SiH3])C(F)(F)F: 9

**C9H9N3O2 (±3 kJ/mol)**

- CCc1nc(C#N)cc(OC(C)=O)n1: 0
- C#Cc1cc(N(C)C)nc([N+](=O)[O-])c1: 450

**C15H24N4S (±4 kJ/mol)**

- CC(C)c1ccc(/N=C/N2CCCSC2)nc1N(C)C: 0
- c1ncc2c(n1)CCSC[C@@H]2CCCC1CNCNC1: 3
- C1CC[C@@H]2C[C@@H]3[C@@H](Cc4nnn[nH]4)CS[C@H]3CC[C@H]2C1: 24
- CN([C@@H]1CCc2snnc21)[C@@H]1CCC[C@@H]2CCCN[C@@H]21: 95
- C(=C/c1nnns1)/CCC[C@@H]1CNC[C@@H]2CCCC[C@@H]12: 107
- c1nnncc1CS[C@@H]1C[C@@H]2CCCC[C@@H]2CCCN1: 166